**Electron affinities of radicals (calculated, isolated molecules, 298.15 K, ±1.9 kJ/mol)**

{"radical": "CC(C)CC([O])CF", "anion": "CC(C)CC([O-])CF", "electron_affinity_kj_per_mol": 230}